## Enthalpies of homolysis, computed (gas phase, 298.15 K, machine-learned potential, ±1.9 kJ/mol)

### CC(CO)CC(N)=O

| bond | radicals formed | enthalpy of homolysis (kJ/mol) |
| --- | --- | --- |
| C-C | [CH3] + NC(=O)C[CH]CO | 370.7 |
| C-C | C[CH]CC(N)=O + [CH2]O | 366.6 |
| C-O | [CH2]C(C)CC(N)=O + [OH] | 405.2 |
| C-C | C[CH]CO + [CH2]C(N)=O | 367.2 |
| C-C | [CH2]C(C)CO + N[C]=O | 375.4 |
| C-N | CC(CO)C[C]=O + [NH2] | 420.2 |
| C-H | [CH2]C(CO)CC(N)=O + [H] | 425.4 |
| C-H | C[C](CO)CC(N)=O + [H] | 403.9 |
| C-H | CC([CH]O)CC(N)=O + [H] | 389.4 |
| O-H | CC(C[O])CC(N)=O + [H] | 442.8 |
| C-H | CC([CH]C(N)=O)CO + [H] | 396.0 |
| N-H | CC(CO)CC([NH])=O + [H] | 472.9 |

### CC(CO)CC1CC1

| bond | radicals formed | enthalpy of homolysis (kJ/mol) |
| --- | --- | --- |
| C-C | [CH3] + OC[CH]CC1CC1 | 371.4 |
| C-C | C[CH]CC1CC1 + [CH2]O | 356.4 |
| C-O | [CH2]C(C)CC1CC1 + [OH] | 395.8 |
| C-C | C[CH]CO + [CH2]C1CC1 | 357.1 |
| C-C | [CH2]C(C)CO + [CH]1CC1 | 410.7 |
| C-H | [CH2]C(CO)CC1CC1 + [H] | 422.2 |
| C-H | C[C](CO)CC1CC1 + [H] | 406.1 |
| C-H | CC([CH]O)CC1CC1 + [H] | 399.8 |
| O-H | CC(C[O])CC1CC1 + [H] | 436.4 |
| C-H | CC([CH]C1CC1)CO + [H] | 400.4 |
| C-H | CC(CO)C[C]1CC1 + [H] | 443.2 |
| C-H | CC(CO)CC1[CH]C1 + [H] | 454.3 |

### CC(CO)CCN

| bond | radicals formed | enthalpy of homolysis (kJ/mol) |
| --- | --- | --- |
| C-C | [CH3] + NCC[CH]CO | 370.3 |
| C-C | C[CH]CCN + [CH2]O | 365.3 |
| C-O | [CH2]C(C)CCN + [OH] | 406.8 |
| C-C | C[CH]CO + [CH2]CN | 379.5 |
| C-C | [CH2]C(C)CO + [CH2]N | 352.5 |
| C-N | [CH2]CC(C)CO + [NH2] | 369.0 |
| C-H | [CH2]C(CO)CCN + [H] | 423.4 |
| C-H | C[C](CO)CCN + [H] | 398.9 |
| C-H | CC([CH]O)CCN + [H] | 388.2 |
| O-H | CC(C[O])CCN + [H] | 446.3 |
| C-H | CC([CH]CN)CO + [H] | 415.9 |
| C-H | CC(CO)C[CH]N + [H] | 391.8 |
| N-H | CC(CO)CC[NH] + [H] | 416.0 |